**Bond lengths and angles (computed, isolated molecules, atoms numbered as in the SMILES, hydrogens last)**

**C=CC\C=C/C=C/C=C/CC=C**

{"bond": "C1=C2", "length_angstrom": 1.332}
{"bond": "C2-C3", "length_angstrom": 1.502}
{"bond": "C3-C4", "length_angstrom": 1.501}
{"bond": "C4=C5", "length_angstrom": 1.344}
{"bond": "C5-C6", "length_angstrom": 1.448}
{"bond": "C6=C7", "length_angstrom": 1.348}
{"bond": "C7-C8", "length_angstrom": 1.447}
{"bond": "C8=C9", "length_angstrom": 1.341}
{"bond": "C9-C10", "length_angstrom": 1.499}
{"bond": "C10-C11", "length_angstrom": 1.502}
{"bond": "C11=C12", "length_angstrom": 1.332}

{"angle": "C1-C2-C3", "value_degrees": 124.3}
{"angle": "C2-C3-C4", "value_degrees": 111.1}
{"angle": "C3-C4-C5", "value_degrees": 126.8}
{"angle": "C4-C5-C6", "value_degrees": 126.6}
{"angle": "C5-C6-C7", "value_degrees": 122.8}
{"angle": "C6-C7-C8", "value_degrees": 123.9}
{"angle": "C7-C8-C9", "value_degrees": 123.7}
{"angle": "C8-C9-C10", "value_degrees": 124.6}
{"angle": "C9-C10-C11", "value_degrees": 111.6}
{"angle": "C10-C11-C12", "value_degrees": 124.2}

**C=CC\C=C/C=C/C=C\CC=C**

{"bond": "C1=C2", "length_angstrom": 1.332}
{"bond": "C2-C3", "length_angstrom": 1.502}
{"bond": "C3-C4", "length_angstrom": 1.501}
{"bond": "C4=C5", "length_angstrom": 1.344}
{"bond": "C5-C6", "length_angstrom": 1.448}
{"bond": "C6=C7", "length_angstrom": 1.349}
{"bond": "C7-C8", "length_angstrom": 1.448}
{"bond": "C8=C9", "length_angstrom": 1.344}
{"bond": "C9-C10", "length_angstrom": 1.501}
{"bond": "C10-C11", "length_angstrom": 1.502}
{"bond": "C11=C12", "length_angstrom": 1.332}

{"angle": "C1-C2-C3", "value_degrees": 124.3}
{"angle": "C2-C3-C4", "value_degrees": 111.1}
{"angle": "C3-C4-C5", "value_degrees": 126.8}
{"angle": "C4-C5-C6", "value_degrees": 126.5}
{"angle": "C5-C6-C7", "value_degrees": 123.0}
{"angle": "C6-C7-C8", "value_degrees": 122.9}
{"angle": "C7-C8-C9", "value_degrees": 126.5}
{"angle": "C8-C9-C10", "value_degrees": 126.8}
{"angle": "C9-C10-C11", "value_degrees": 111.1}
{"angle": "C10-C11-C12", "value_degrees": 124.3}

**O=C=C(CCC(=O)O)c1ccc(F)cc1**

{"bond": "O1=C2", "length_angstrom": 1.160}
{"bond": "C2=C3", "length_angstrom": 1.323}
{"bond": "C3-C4", "length_angstrom": 1.511}
{"bond": "C4-C5", "length_angstrom": 1.524}
{"bond": "C5-C6", "length_angstrom": 1.504}
{"bond": "C6=O7", "length_angstrom": 1.204}
{"bond": "C6-O8", "length_angstrom": 1.347}
{"bond": "C3-C9", "length_angstrom": 1.472}
{"bond": "C9:C10", "length_angstrom": 1.397}
{"bond": "C10:C11", "length_angstrom": 1.392}
{"bond": "C11:C12", "length_angstrom": 1.379}
{"bond": "C12-F13", "length_angstrom": 1.344}
{"bond": "C12:C14", "length_angstrom": 1.385}
{"bond": "C14:C15", "length_angstrom": 1.386}
{"bond": "C15:C9", "length_angstrom": 1.402}

{"angle": "O1-C2-C3", "value_degrees": 179.1}
{"angle": "C2-C3-C4", "value_degrees": 117.7}
{"angle": "C2-C3-C9", "value_degrees": 119.5}
{"angle": "C4-C3-C9", "value_degrees": 122.7}
{"angle": "C3-C4-C5", "value_degrees": 112.5}
{"angle": "C4-C5-C6", "value_degrees": 111.4}
{"angle": "C5-C6-O7", "value_degrees": 125.5}
{"angle": "C5-C6-O8", "value_degrees": 111.8}
{"angle": "O7-C6-O8", "value_degrees": 122.7}
{"angle": "C3-C9-C10", "value_degrees": 120.6}
{"angle": "C3-C9-C15", "value_degrees": 121.5}
{"angle": "C10-C9-C15", "value_degrees": 118.0}
{"angle": "C9-C10-C11", "value_degrees": 121.3}
{"angle": "C10-C11-C12", "value_degrees": 118.8}

**N/C=C/c1cccc(-c2ccc(F)cc2)c1**

{"bond": "N1-C2", "length_angstrom": 1.389}
{"bond": "C2=C3", "length_angstrom": 1.341}
{"bond": "C3-C4", "length_angstrom": 1.463}
{"bond": "C4:C5", "length_angstrom": 1.401}
{"bond": "C5:C6", "length_angstrom": 1.387}
{"bond": "C6:C7", "length_angstrom": 1.390}
{"bond": "C7:C8", "length_angstrom": 1.396}
{"bond": "C8-C9", "length_angstrom": 1.479}
{"bond": "C9:C10", "length_angstrom": 1.397}
{"bond": "C10:C11", "length_angstrom": 1.390}
{"bond": "C11:C12", "length_angstrom": 1.382}
{"bond": "C12-F13", "length_angstrom": 1.344}
{"bond": "C12:C14", "length_angstrom": 1.382}
{"bond": "C14:C15", "length_angstrom": 1.389}
{"bond": "C8:C16", "length_angstrom": 1.395}
{"bond": "C16:C4", "length_angstrom": 1.398}
{"bond": "C15:C9", "length_angstrom": 1.397}

{"angle": "N1-C2-C3", "value_degrees": 125.3}
{"angle": "C2-C3-C4", "value_degrees": 124.8}
{"angle": "C3-C4-C5", "value_degrees": 123.0}
{"angle": "C3-C4-C16", "value_degrees": 119.0}
{"angle": "C5-C4-C16", "value_degrees": 118.0}
{"angle": "C4-C5-C6", "value_degrees": 120.5}
{"angle": "C5-C6-C7", "value_degrees": 120.7}
{"angle": "C6-C7-C8", "value_degrees": 120.0}
{"angle": "C7-C8-C9", "value_degrees": 120.7}
{"angle": "C7-C8-C16", "value_degrees": 118.7}
{"angle": "C9-C8-C16", "value_degrees": 120.6}
{"angle": "C8-C9-C10", "value_degrees": 120.9}
{"angle": "C8-C9-C15", "value_degrees": 120.7}
{"angle": "C10-C9-C15", "value_degrees": 118.4}

**CC(C)(C)[C@H](CCO)C(C)(C)[C@H]1CN[C@@H](S(N)(=O)=O)[C@H](C(F)F)C1**

{"bond": "C1-C2", "length_angstrom": 1.535}
{"bond": "C2-C3", "length_angstrom": 1.537}
{"bond": "C2-C4", "length_angstrom": 1.532}
{"bond": "C2-C5", "length_angstrom": 1.573}
{"bond": "C5-C6", "length_angstrom": 1.553}
{"bond": "C6-C7", "length_angstrom": 1.524}
{"bond": "C7-O8", "length_angstrom": 1.421}
{"bond": "C5-C9", "length_angstrom": 1.581}
{"bond": "C9-C10", "length_angstrom": 1.538}
{"bond": "C9-C11", "length_angstrom": 1.543}
{"bond": "C9-C12", "length_angstrom": 1.553}
{"bond": "C12-C13", "length_angstrom": 1.527}
{"bond": "C13-N14", "length_angstrom": 1.467}
{"bond": "N14-C15", "length_angstrom": 1.431}
{"bond": "C15-S16", "length_angstrom": 1.817}
{"bond": "S16-N17", "length_angstrom": 1.652}
{"bond": "S16=O18", "length_angstrom": 1.433}
{"bond": "S16=O19", "length_angstrom": 1.430}
{"bond": "C15-C20", "length_angstrom": 1.528}
{"bond": "C20-C21", "length_angstrom": 1.516}
{"bond": "C21-F22", "length_angstrom": 1.359}
{"bond": "C21-F23", "length_angstrom": 1.362}
{"bond": "C20-C24", "length_angstrom": 1.532}
{"bond": "C24-C12", "length_angstrom": 1.536}

{"angle": "C1-C2-C3", "value_degrees": 107.4}
{"angle": "C1-C2-C4", "value_degrees": 107.4}
{"angle": "C1-C2-C5", "value_degrees": 114.8}
{"angle": "C3-C2-C4", "value_degrees": 105.6}
{"angle": "C3-C2-C5", "value_degrees": 107.1}
{"angle": "C4-C2-C5", "value_degrees": 113.9}
{"angle": "C2-C5-C6", "value_degrees": 110.5}
{"angle": "C2-C5-C9", "value_degrees": 119.9}
{"angle": "C6-C5-C9", "value_degrees": 113.4}
{"angle": "C5-C6-C7", "value_degrees": 114.9}
{"angle": "C6-C7-O8", "value_degrees": 113.2}
{"angle": "C5-C9-C10", "value_degrees": 109.1}
{"angle": "C5-C9-C11", "value_degrees": 109.6}
{"angle": "C5-C9-C12", "value_degrees": 113.9}

**CC(C)(C)[C@H](CCO)C(C)(C)[C@H]1CN[C@@H](S(N)(=O)=O)[C@@H](C(F)F)C1**

{"bond": "C1-C2", "length_angstrom": 1.528}
{"bond": "C2-C3", "length_angstrom": 1.536}
{"bond": "C2-C4", "length_angstrom": 1.538}
{"bond": "C2-C5", "length_angstrom": 1.570}
{"bond": "C5-C6", "length_angstrom": 1.552}
{"bond": "C6-C7", "length_angstrom": 1.529}
{"bond": "C7-O8", "length_angstrom": 1.433}
{"bond": "C5-C9", "length_angstrom": 1.574}
{"bond": "C9-C10", "length_angstrom": 1.536}
{"bond": "C9-C11", "length_angstrom": 1.537}
{"bond": "C9-C12", "length_angstrom": 1.571}
{"bond": "C12-C13", "length_angstrom": 1.533}
{"bond": "C13-N14", "length_angstrom": 1.463}
{"bond": "N14-C15", "length_angstrom": 1.447}
{"bond": "C15-S16", "length_angstrom": 1.841}
{"bond": "S16-N17", "length_angstrom": 1.618}
{"bond": "S16=O18", "length_angstrom": 1.426}
{"bond": "S16=O19", "length_angstrom": 1.434}
{"bond": "C15-C20", "length_angstrom": 1.539}
{"bond": "C20-C21", "length_angstrom": 1.513}
{"bond": "C21-F22", "length_angstrom": 1.361}
{"bond": "C21-F23", "length_angstrom": 1.363}
{"bond": "C20-C24", "length_angstrom": 1.529}
{"bond": "C24-C12", "length_angstrom": 1.533}

{"angle": "C1-C2-C3", "value_degrees": 109.1}
{"angle": "C1-C2-C4", "value_degrees": 108.1}
{"angle": "C1-C2-C5", "value_degrees": 113.8}
{"angle": "C3-C2-C4", "value_degrees": 104.6}
{"angle": "C3-C2-C5", "value_degrees": 112.9}
{"angle": "C4-C2-C5", "value_degrees": 107.9}
{"angle": "C2-C5-C6", "value_degrees": 110.7}
{"angle": "C2-C5-C9", "value_degrees": 120.3}
{"angle": "C6-C5-C9", "value_degrees": 110.3}
{"angle": "C5-C6-C7", "value_degrees": 114.0}
{"angle": "C6-C7-O8", "value_degrees": 112.1}
{"angle": "C5-C9-C10", "value_degrees": 113.2}
{"angle": "C5-C9-C11", "value_degrees": 113.2}
{"angle": "C5-C9-C12", "value_degrees": 111.4}